## Proton affinities (calculated, isolated molecules, 298.15 K, machine-learned potential, ±2 kJ/mol)

### CN(C)c1cc(F)ccc1P(C)C

ion formed                 atom  proton affinity (kJ/mol)
CN(C)c1cc(F)ccc1[PH+](C)C  P     985
C[NH+](C)c1cc(F)ccc1P(C)C  N     968

### CC(=O)NC(Cl)NC(=O)c1ccccc1

ion formed                      atom  proton affinity (kJ/mol)
CC(=O)NC(Cl)NC(=[OH+])c1ccccc1  O     928
CC(=[OH+])NC(Cl)NC(=O)c1ccccc1  O     926

### NCOC(=O)C=COC(F)(F)F

ion formed                 atom  proton affinity (kJ/mol)
[NH3+]COC(=O)C=COC(F)(F)F  N     885
NCOC(=[OH+])C=COC(F)(F)F   O     863

### C=CC(C)NC(=O)c1ccccc1

ion formed                 atom  proton affinity (kJ/mol)
C=CC(C)NC(=[OH+])c1ccccc1  O     920

### CC(=O)C(NC=NO)c1nnsn1

ion formed                  atom  proton affinity (kJ/mol)
CC(=O)C(NC=[NH+]O)c1nnsn1   N     927
CC(=O)C(NC=NO)c1nsn[nH+]1   N     883
CC(=O)C(NC=NO)c1n[nH+]sn1   N     810
CC(=O)C(NC=N[OH2+])c1nnsn1  O     788

### CC#CCO[SiH2]Cl

ion formed          atom  proton affinity (kJ/mol)
CC#CC[OH+][SiH2]Cl  O     781